## Computed bonds broken and formed (isolated molecules, 298.15 K, bond dissociation enthalpies in kJ/mol, machine-learned potential, ±3 kJ/mol)

C=Cc1cccc(C(=O)NCC(F)(F)F)c1 + bromine (BrBr) -> O=C(NCC(F)(F)F)c1cccc(Br)c1 + C=CBr
Broken: C-C in C=Cc1cccc(C(=O)NCC(F)(F)F)c1 486.2, Br-Br in bromine (BrBr) 192.5
Formed: C-Br in O=C(NCC(F)(F)F)c1cccc(Br)c1 342.0, C-Br in C=CBr 333.9
ΔH = 678.7 - 675.9 = 2.8 kJ/mol